## Calculated geometry and vibrations of C(=C/c1nnns1)/CCC[C@@H]1CNC[C@H]2CCCC[C@H]12, C15H24N4S (gas phase, Å, at the energy minimum)

Frequencies (harmonic, cm-1): 9, 30, 43, 62, 71, 108, 128, 151, 175, 200, 219, 240, 270, 290, 314, 323, 340, 369, 382, 394, 415, 448, 469, 485, 522, 537, 576, 599, 611, 663, 671, 708, 750, 765, 783, 806, 821, 852, 866, 874, 882, 893, 916, 930, 936, 961, 974, 975, 1001, 1022, 1031, 1050, 1060, 1066, 1078, 1088, 1090, 1107, 1127, 1143, 1149, 1165, 1177, 1187, 1196, 1204, 1209, 1248, 1261, 1262, 1284, 1288, 1293, 1302, 1308, 1325, 1336, 1339, 1347, 1357, 1366, 1374, 1380, 1386, 1389, 1401, 1408, 1421, 1426, 1440, 1478, 1484, 1487, 1489, 1493, 1493, 1498, 1500, 1502, 1507, 1510, 1685, 2917, 2938, 2960, 3004, 3013, 3016, 3017, 3018, 3022, 3026, 3037, 3048, 3058, 3068, 3069, 3070, 3074, 3077, 3080, 3097, 3128, 3144, 3180, 3539
Zero-point energy: 10.454 eV
Entropy at 298.15 K (vibrations below 60 cm^-1 counted as 60): 574.5 J/(mol K)
Rotational constants (GHz): 0.433, 0.236, 0.175

44
C(=C/c1nnns1)/CCC[C@@H]1CNC[C@H]2CCCC[C@H]12
H -1.251 -4.062 1.239
N -2.600 0.351 3.258
H -1.501 -0.797 -0.344
H 1.588 4.292 -0.063
H 0.283 3.348 -1.934
N -1.917 1.160 3.977
C 0.024 1.298 0.686
C -0.591 -0.610 -0.925
H -0.326 1.553 -3.433
C 1.157 2.802 -1.565
C 1.428 3.214 -0.122
H 0.899 0.767 1.072
H -1.140 1.436 -1.081
N -2.001 -0.818 2.940
H 1.794 0.759 -1.409
H 1.997 3.081 -2.205
H 0.070 -0.744 -4.182
C 0.156 -1.997 3.292
H 0.953 -2.022 4.024
C 0.887 1.306 -1.690
H -0.829 1.013 1.307
H 0.814 -3.684 -0.137
C -0.248 0.879 -0.756
C 0.147 -2.927 2.325
H -0.628 3.337 0.495
H 0.989 -1.191 0.448
N 0.238 -0.490 -3.218
S -0.414 0.511 4.331
H -1.807 -0.263 -2.663
C -0.914 -0.852 -2.400
C 0.277 2.797 0.788
C -0.021 -2.979 -0.158
H 0.955 -3.653 2.363
H 2.350 2.736 0.223
H 1.365 1.166 -3.789
C 0.533 0.934 -3.123
H -1.147 -1.902 -2.580
C -0.785 -3.075 1.169
H -1.584 -2.341 1.219
H -0.678 -3.310 -0.965
C 0.504 -1.574 -0.452
C -0.786 -0.896 3.444
H 0.489 3.075 1.822
H 1.270 -1.627 -1.227